Calculated isomers of C10H10N2OS (gas phase, 298.15 K, machine-learned potential, ±0.6 kcal/mol)

isomer,relative enthalpy (kcal/mol)
CC(=O)Nc1cc2cccc(S)c2[nH]1,0.0
CSc1ccc2c(C(N)=O)c[nH]c2c1,1.8
CC(=O)Nc1c[nH]c2cc(S)ccc12,5.3
CSc1nc2ccc(C(C)=O)cc2[nH]1,7.5
CSCC(=O)Nc1cccc(C#N)c1,13.9
CSCNC(=O)c1cccc(C#N)c1,16.3
Cc1nc([C@H](O)c2ccccc2)ns1,16.9
OCc1ccccc1Sc1cc[nH]n1,37.2
COc1ccc(Nc2ccccn2)s1,40.6
C[S@](=O)[C@H]1N[C@@H]1c1ccc(C#N)cc1,62.8
C#CNC(=S)Nc1ccc(OC)cc1,72.5
C#CN1c2nsc(CO)c2[C@H]2CC[C@H]21,96.4